**Vibrations, computed (gas phase, harmonic)**

**CC#C/C=C\C(=O)CCCl, C8H9ClO**

Vibrational wavenumbers, cm⁻¹: 37, 41, 50, 98, 111, 114, 162, 239, 279, 316, 326, 411, 418, 536, 593, 676, 737, 762, 816, 818, 863, 1001, 1020, 1052, 1057, 1089, 1120, 1159, 1196, 1256, 1299, 1306, 1392, 1418, 1434, 1454, 1488, 1489, 1499, 1641, 1717, 2291, 3048, 3058, 3098, 3115, 3126, 3126, 3158, 3177, 3192
Zero-point energy: 388 kJ/mol
Entropy at 298.15 K (vibrations below 60 cm^-1 counted as 60): 456.0 J/(mol K)
Rotational constants (GHz): 1.076, 0.772, 0.453

**C[C@H]1CCCC[C@H]2C[C@H](SC(F)(F)F)CS[C@@]21Nc1nnco1, C14H20F3N3OS2**

Vibrational wavenumbers, cm⁻¹: 13, 28, 42, 49, 62, 77, 90, 124, 136, 148, 179, 200, 220, 247, 269, 289, 295, 315, 326, 333, 341, 349, 357, 381, 390, 403, 418, 444, 471, 489, 515, 547, 553, 564, 592, 613, 641, 687, 691, 739, 766, 779, 787, 806, 808, 821, 867, 870, 892, 908, 922, 943, 960, 972, 979, 994, 1006, 1024, 1032, 1049, 1071, 1095, 1108, 1121, 1134, 1142, 1146, 1149, 1154, 1177, 1196, 1202, 1220, 1224, 1241, 1258, 1273, 1289, 1307, 1311, 1329, 1341, 1349, 1377, 1381, 1385, 1390, 1397, 1405, 1411, 1420, 1425, 1454, 1474, 1486, 1490, 1496, 1497, 1506, 1514, 1521, 1563, 1668, 3018, 3019, 3030, 3033, 3035, 3041, 3050, 3052, 3066, 3069, 3073, 3077, 3078, 3087, 3098, 3120, 3122, 3146, 3303, 3616
Zero-point energy: 903 kJ/mol
Entropy at 298.15 K (vibrations below 60 cm^-1 counted as 60): 635.7 J/(mol K)
Rotational constants (GHz): 0.369, 0.144, 0.120

**C[C@H]1CCCC[C@H]2C[C@@H](SC(F)(F)F)CS[C@]21Nc1nnco1, C14H20F3N3OS2**

Vibrational wavenumbers, cm⁻¹: 21, 24, 49, 53, 56, 83, 92, 112, 123, 153, 185, 197, 216, 239, 252, 264, 280, 296, 319, 336, 338, 348, 357, 372, 401, 404, 438, 469, 488, 501, 516, 547, 551, 558, 571, 631, 638, 682, 703, 741, 745, 770, 772, 812, 820, 835, 860, 878, 897, 916, 920, 945, 960, 971, 980, 1006, 1014, 1026, 1047, 1069, 1080, 1103, 1108, 1120, 1129, 1141, 1148, 1157, 1160, 1173, 1196, 1201, 1216, 1234, 1247, 1249, 1256, 1284, 1308, 1313, 1315, 1322, 1341, 1346, 1371, 1376, 1386, 1397, 1401, 1407, 1412, 1417, 1465, 1478, 1493, 1498, 1504, 1508, 1509, 1512, 1514, 1573, 1660, 3020, 3025, 3030, 3033, 3036, 3041, 3048, 3051, 3059, 3067, 3072, 3074, 3078, 3100, 3112, 3115, 3122, 3145, 3302, 3592
Zero-point energy: 903 kJ/mol
Entropy at 298.15 K (vibrations below 60 cm^-1 counted as 60): 638.8 J/(mol K)
Rotational constants (GHz): 0.366, 0.128, 0.114

**C[C@H]1CCCC[C@H]2C[C@@H](SC(F)(F)F)CS[C@@]21Nc1nnco1, C14H20F3N3OS2**

Vibrational wavenumbers, cm⁻¹: 7, 32, 48, 57, 66, 90, 97, 109, 148, 159, 174, 185, 203, 223, 230, 250, 265, 293, 315, 328, 335, 350, 374, 380, 398, 424, 444, 450, 469, 490, 526, 541, 548, 564, 570, 600, 650, 718, 741, 754, 770, 787, 793, 810, 829, 831, 860, 867, 900, 914, 937, 962, 966, 975, 987, 1003, 1007, 1028, 1046, 1077, 1092, 1098, 1124, 1125, 1128, 1141, 1144, 1155, 1160, 1171, 1192, 1201, 1204, 1232, 1261, 1262, 1270, 1282, 1304, 1306, 1320, 1345, 1360, 1377, 1381, 1388, 1391, 1399, 1405, 1408, 1410, 1420, 1473, 1481, 1488, 1488, 1500, 1504, 1507, 1511, 1516, 1564, 1649, 3009, 3013, 3025, 3029, 3036, 3039, 3042, 3046, 3050, 3063, 3073, 3074, 3087, 3091, 3103, 3109, 3117, 3150, 3300, 3570
Zero-point energy: 904 kJ/mol
Entropy at 298.15 K (vibrations below 60 cm^-1 counted as 60): 637.6 J/(mol K)
Rotational constants (GHz): 0.361, 0.140, 0.119